Deprotonation enthalpies, calculated (gas phase, 298.15 K, from a machine-learned potential, ±0.5 kcal/mol)

**C1CCC23CCCC2NC3C1**

{"ion_formed": "C1CCC23CCCC2[N-]C3C1", "atom": "N", "deprotonation_enthalpy_kcal_per_mol": 387.2}

**C1CCC23CCNC2SNC3C1**

{"ion_formed": "C1CCC23CCNC2S[N-]C3C1", "atom": "N", "deprotonation_enthalpy_kcal_per_mol": 370.9}